**Bond dissociation enthalpies of CSCC=NCCN (computed, isolated molecules, 298.15 K, from a machine-learned potential, ±0.5 kcal/mol)**

bond	radicals formed	bond dissociation enthalpy (kcal/mol)
N-H	CSCC=NCC[NH] + [H] (hydrogen atom)	100.7
C-H	CSC[C]=NCCN + [H] (hydrogen atom)	98.4
C-H	[CH2]SCC=NCCN + [H] (hydrogen atom)	94.2
C-H	CSCC=NC[CH]N + [H] (hydrogen atom)	92.0
C-N	[CH2]CN=CCSC + [NH2] (amino radical)	86.9
C-H	CSCC=N[CH]CN + [H] (hydrogen atom)	86.7
C-H	CS[CH]C=NCCN + [H] (hydrogen atom)	83.6
C-C	[CH2]SC + [CH]=NCCN	83.5
C-N	CSCC=[N] + [CH2]CN	76.8
C-S	[CH3] (methyl radical) + NCCN=CC[S]	75.1
C-C	[CH2]N=CCSC + [CH2]N	71.5
C-S	C[S] + [CH2]C=NCCN	62.5